Bond dissociation enthalpy by substituent, calculated (gas phase, 298.15 K, machine-learned potential, ±0.5 kcal/mol)

substituent,molecule,product,bond dissociation enthalpy (kcal/mol)
dihydroxyboryl,CC(=O)NCC(=O)B(O)O,[CH2]NC(C)=O + O=[C]B(O)O,74.7
H,CC(=O)NCC=O,[CH2]NC(C)=O + [CH]=O,78.0
aminomethyl,CC(=O)NCC(=O)CN,[CH2]NC(C)=O + NC[C]=O,78.1
chloromethyl,CC(=O)NCC(=O)CCl,[CH2]NC(C)=O + O=[C]CCl,78.1
methyl,CC(=O)CNC(C)=O,C[C]=O + [CH2]NC(C)=O,78.7
ethyl,CCC(=O)CNC(C)=O,CC[C]=O + [CH2]NC(C)=O,78.8
4-chlorophenyl,CC(=O)NCC(=O)c1ccc(Cl)cc1,[CH2]NC(C)=O + O=[C]c1ccc(Cl)cc1,79.6
cyanomethyl,CC(=O)NCC(=O)CC#N,[CH2]NC(C)=O + N#CC[C]=O,80.4
dimethylamino,CC(=O)NCC(=O)N(C)C,[CH2]NC(C)=O + CN(C)[C]=O,81.1
acetoxy,CC(=O)NCC(=O)OC(C)=O,[CH2]NC(C)=O + CC(=O)O[C]=O,83.1
hydroxy,CC(=O)NCC(=O)O,[CH2]NC(C)=O + O=[C]O,86.4
fluoro,CC(=O)NCC(=O)F,[CH2]NC(C)=O + O=[C]F,88.9

substituent,molecule,product,bond dissociation enthalpy (kcal/mol)
carbamoyl,NC(=O)c1cncs1,NC(=O)c1[c]ncs1 + [H],113.0
4-nitrophenyl,O=[N+]([O-])c1ccc(-c2cncs2)cc1,O=[N+]([O-])c1ccc(-c2[c]ncs2)cc1 + [H],113.6
4-pyridyl,c1cc(-c2cncs2)ccn1,[c]1ncsc1-c1ccncc1 + [H],113.7
4-methylphenyl,Cc1ccc(-c2cncs2)cc1,Cc1ccc(-c2[c]ncs2)cc1 + [H],113.8
4-fluorophenyl,Fc1ccc(-c2cncs2)cc1,Fc1ccc(-c2[c]ncs2)cc1 + [H],113.9
2-oxopropyl,CC(=O)Cc1cncs1,CC(=O)Cc1[c]ncs1 + [H],114.3
methyl,Cc1cncs1,Cc1[c]ncs1 + [H],114.4
H,c1cscn1,[c]1cscn1 + [H],114.6
difluoromethyl,FC(F)c1cncs1,FC(F)c1[c]ncs1 + [H],114.8
acetoxy,CC(=O)Oc1cncs1,CC(=O)Oc1[c]ncs1 + [H],115.4
phenoxy,c1ccc(Oc2cncs2)cc1,[c]1ncsc1Oc1ccccc1 + [H],115.6
trifluoromethyl,FC(F)(F)c1cncs1,FC(F)(F)c1[c]ncs1 + [H],115.9